Conformers, computed (gas phase, atoms numbered as in the SMILES, hydrogens last, from a machine-learned potential, ±0.4 kJ/mol)

**C=C[C@H]1CC[C@H](N)CO1**

conformer	shape	ΔE (kJ/mol)
1	C1-C2-C3-C4 -120°; C5-C6-N7-H19 179°; C2 on C3 equatorial; N7 on C6 equatorial	0.0
2	C1-C2-C3-C4 112°; C5-C6-N7-H19 -63°; C2 on C3 equatorial; N7 on C6 equatorial	1.2
3	C1-C2-C3-C4 111°; C5-C6-N7-H19 -54°; C2 on C3 equatorial; N7 on C6 equatorial	2.8
4	C1-C2-C3-C4 12°; C5-C6-N7-H19 -63°; C2 on C3 equatorial; N7 on C6 equatorial	3.0
5	C1-C2-C3-C4 15°; C5-C6-N7-H19 48°; C2 on C3 axial; N7 on C6 axial	9.6

**C=C[C@H]1CC[C@@H](N)c2c(C#Cn3c(Cl)cnc3O)cccc21**

conformer	shape	ΔE (kJ/mol)
1	C1-C2-C3-C4 -122°; C5-C6-N7-H32 -27°; N16-C17-O18-H35 -176°; hydrogen bond O18-H···N7 1.80 Å	0.0
2	C1-C2-C3-C4 -107°; C5-C6-N7-H32 85°; N16-C17-O18-H35 178°; hydrogen bond O18-H···N7 1.85 Å	1.7
3	C1-C2-C3-C4 114°; C5-C6-N7-H32 -26°; N16-C17-O18-H35 -177°; hydrogen bond O18-H···N7 1.81 Å	4.5
4	C1-C2-C3-C4 13°; C5-C6-N7-H32 -31°; N16-C17-O18-H35 180°; hydrogen bond O18-H···N7 1.81 Å	7.5
5	C1-C2-C3-C4 113°; C5-C6-N7-H32 -162°; N16-C17-O18-H35 2°	9.4

**C=C[C@H]1CC[C@](NC)(C(=O)c2ccc(C#N)cc2)[C@H](C#CO)O1**

conformer	shape	ΔE (kJ/mol)
1	C1-C2-C3-C4 -121°; C5-C6-N7-C8 -50°; C5-C6-C9-O10 10°; C6-C9-C11-C12 -31°; C2 on C3 equatorial; N7 on C6 axial; C9 on C6 equatorial; C20 on C19 axial	0.0
2	C1-C2-C3-C4 -121°; C5-C6-N7-C8 -52°; C5-C6-C9-O10 6°; C6-C9-C11-C12 -26°; C2 on C3 equatorial; N7 on C6 axial; C9 on C6 equatorial; C20 on C19 axial	0.8
3	C1-C2-C3-C4 11°; C5-C6-N7-C8 -51°; C5-C6-C9-O10 9°; C6-C9-C11-C12 -29°; C2 on C3 equatorial; N7 on C6 axial; C9 on C6 equatorial; C20 on C19 axial	2.1
4	C1-C2-C3-C4 113°; C5-C6-N7-C8 -52°; C5-C6-C9-O10 6°; C6-C9-C11-C12 155°; C2 on C3 equatorial; N7 on C6 axial; C9 on C6 equatorial; C20 on C19 axial	2.2
5	C1-C2-C3-C4 -123°; C5-C6-N7-C8 -56°; C5-C6-C9-O10 -177°; C6-C9-C11-C12 -124°; C2 on C3 equatorial; N7 on C6 axial; C9 on C6 equatorial; C20 on C19 axial	27.2